## Computed effects of one substituent (gas phase, 298.15 K, machine-learned potential, ±0.02 eV)

### Bond dissociation enthalpy

| substituent | molecule | product | bond dissociation enthalpy (eV) |
| --- | --- | --- | --- |
| dimethylphosphino | CP(C)C(=O)C(=O)C1CCC1 | CP(C)[C]=O + O=[C]C1CCC1 | 2.913 |
| H | O=CC(=O)C1CCC1 | [CH]=O + O=[C]C1CCC1 | 3.140 |
| 2-furyl | O=C(C(=O)C1CCC1)c1ccco1 | O=[C]c1ccco1 + O=[C]C1CCC1 | 3.222 |
| acetamido | CC(=O)NC(=O)C(=O)C1CCC1 | CC(=O)N[C]=O + O=[C]C1CCC1 | 3.428 |
| hydroxymethyl | O=C(CO)C(=O)C1CCC1 | O=[C]CO + O=[C]C1CCC1 | 3.265 |
| carbamoyl | NC(=O)C(=O)C(=O)C1CCC1 | NC(=O)[C]=O + O=[C]C1CCC1 | 3.181 |

| substituent | molecule | product | bond dissociation enthalpy (eV) |
| --- | --- | --- | --- |
| fluoro | NCC(N)CF | [CH2]N + N[CH]CF | 3.267 |
| amino | NCC(N)CN | [CH2]N + N[CH]CN | 3.251 |
| nitro | NCC(N)C[N+](=O)[O-] | [CH2]N + N[CH]C[N+](=O)[O-] | 3.244 |
| methoxy | COCC(N)CN | COC[CH]N + [CH2]N | 3.315 |
| ethyl | CCCC(N)CN | CCC[CH]N + [CH2]N | 3.340 |
| acetamido | CC(=O)NCC(N)CN | CC(=O)NC[CH]N + [CH2]N | 3.342 |
| methyl | CCC(N)CN | CC[CH]N + [CH2]N | 3.321 |
| methylthio | CSCC(N)CN | CSC[CH]N + [CH2]N | 3.237 |
| cyano | N#CCC(N)CN | N#CC[CH]N + [CH2]N | 3.355 |
| H | CC(N)CN | C[CH]N + [CH2]N | 3.328 |
| carbamoyl | NCC(N)CC(N)=O | [CH2]N + N[CH]CC(N)=O | 3.368 |
| acetoxy | CC(=O)OCC(N)CN | CC(=O)OC[CH]N + [CH2]N | 3.228 |
| cyclopropyl | NCC(N)CC1CC1 | [CH2]N + N[CH]CC1CC1 | 3.324 |
| chloro | NCC(N)CCl | [CH2]N + N[CH]CCl | 3.213 |
| isopropyl | CC(C)CC(N)CN | CC(C)C[CH]N + [CH2]N | 3.288 |
| ethynyl | C#CCC(N)CN | C#CC[CH]N + [CH2]N | 3.354 |
| bromo | NCC(N)CBr | [CH2]N + N[CH]CBr | 3.083 |
| methoxycarbonyl | COC(=O)CC(N)CN | COC(=O)C[CH]N + [CH2]N | 3.317 |
| mercapto | NCC(N)CS | [CH2]N + N[CH]CS | 3.265 |
| trifluoromethyl | NCC(N)CC(F)(F)F | [CH2]N + N[CH]CC(F)(F)F | 3.293 |
| carboxy | NCC(N)CC(=O)O | [CH2]N + N[CH]CC(=O)O | 3.380 |
| phenyl | NCC(N)Cc1ccccc1 | [CH2]N + N[CH]Cc1ccccc1 | 3.320 |
| aminomethyl | NCCC(N)CN | N[CH]CCN + [CH2]N | 3.339 |
| formyl | NCC(N)CC=O | [CH2]N + N[CH]CC=O | 3.326 |
| hydroxy | NCC(N)CO | [CH2]N + N[CH]CO | 3.398 |
| hydroxymethyl | NCC(N)CCO | [CH2]N + N[CH]CCO | 3.374 |
| methylsulfonyl | CS(=O)(=O)CC(N)CN | CS(=O)(=O)C[CH]N + [CH2]N | 3.203 |
| vinyl | C=CCC(N)CN | C=CC[CH]N + [CH2]N | 3.317 |
| benzyl | NCC(N)CCc1ccccc1 | [CH2]N + N[CH]CCc1ccccc1 | 3.331 |
| acetyl | CC(=O)CC(N)CN | CC(=O)C[CH]N + [CH2]N | 3.304 |
| dimethylamino | CN(C)CC(N)CN | CN(C)C[CH]N + [CH2]N | 3.242 |
| tert-butyl | CC(C)(C)CC(N)CN | CC(C)(C)C[CH]N + [CH2]N | 3.240 |

### Proton affinity

| substituent | molecule | product | proton affinity (eV) |
| --- | --- | --- | --- |
| vinyl | C=Cc1ccncc1NC(C)=O | C=Cc1cc[nH+]cc1NC(C)=O | 10.054 |
| acetamido | CC(=O)Nc1ccncc1NC(C)=O | CC(=O)Nc1cc[nH+]cc1NC(C)=O | 9.951 |
| nitro | CC(=O)Nc1cnccc1[N+](=O)[O-] | CC(=O)Nc1c[nH+]ccc1[N+](=O)[O-] | 9.396 |
| dimethylamino | CC(=O)Nc1cnccc1N(C)C | CC(=O)Nc1c[nH+]ccc1N(C)C | 10.241 |
| tert-butyl | CC(=O)Nc1cnccc1C(C)(C)C | CC(=O)Nc1c[nH+]ccc1C(C)(C)C | 10.126 |
| cyano | CC(=O)Nc1cnccc1C#N | CC(=O)Nc1c[nH+]ccc1C#N | 9.450 |
| ethynyl | C#Cc1ccncc1NC(C)=O | C#Cc1cc[nH+]cc1NC(C)=O | 9.887 |
| methylsulfonyl | CC(=O)Nc1cnccc1S(C)(=O)=O | CC(=O)Nc1c[nH+]ccc1S(C)(=O)=O | 9.572 |
| ethyl | CCc1ccncc1NC(C)=O | CCc1cc[nH+]cc1NC(C)=O | 10.099 |
| cyclopropyl | CC(=O)Nc1cnccc1C1CC1 | CC(=O)Nc1c[nH+]ccc1C1CC1 | 10.108 |
| phenyl | CC(=O)Nc1cnccc1-c1ccccc1 | CC(=O)Nc1c[nH+]ccc1-c1ccccc1 | 10.126 |
| methoxycarbonyl | COC(=O)c1ccncc1NC(C)=O | COC(=O)c1cc[nH+]cc1NC(C)=O | 9.849 |
| formyl | CC(=O)Nc1cnccc1C=O | CC(=O)Nc1c[nH+]ccc1C=O | 9.645 |
| methylthio | CSc1ccncc1NC(C)=O | CSc1cc[nH+]cc1NC(C)=O | 10.135 |
| isopropyl | CC(=O)Nc1cnccc1C(C)C | CC(=O)Nc1c[nH+]ccc1C(C)C | 10.084 |
| carboxy | CC(=O)Nc1cnccc1C(=O)O | CC(=O)Nc1c[nH+]ccc1C(=O)O | 9.737 |
| trifluoromethyl | CC(=O)Nc1cnccc1C(F)(F)F | CC(=O)Nc1c[nH+]ccc1C(F)(F)F | 9.583 |
| fluoro | CC(=O)Nc1cnccc1F | CC(=O)Nc1c[nH+]ccc1F | 9.754 |
| acetyl | CC(=O)Nc1cnccc1C(C)=O | CC(=O)Nc1c[nH+]ccc1C(C)=O | 9.774 |
| hydroxymethyl | CC(=O)Nc1cnccc1CO | CC(=O)Nc1c[nH+]ccc1CO | 9.967 |
| acetoxy | CC(=O)Nc1cnccc1OC(C)=O | CC(=O)Nc1c[nH+]ccc1OC(C)=O | 10.034 |
| amino | CC(=O)Nc1cnccc1N | CC(=O)Nc1c[nH+]ccc1N | 10.141 |
| H | CC(=O)Nc1cccnc1 (3-acetamidopyridine) | CC(=O)Nc1ccc[nH+]c1 | 9.845 |
| chloro | CC(=O)Nc1cnccc1Cl | CC(=O)Nc1c[nH+]ccc1Cl | 9.772 |
| mercapto | CC(=O)Nc1cnccc1S | CC(=O)Nc1c[nH+]ccc1S | 9.949 |
| methoxy | COc1ccncc1NC(C)=O | COc1cc[nH+]cc1NC(C)=O | 10.173 |
| bromo | CC(=O)Nc1cnccc1Br | CC(=O)Nc1c[nH+]ccc1Br | 9.780 |
| hydroxy | CC(=O)Nc1cnccc1O | CC(=O)Nc1c[nH+]ccc1O | 9.903 |
| benzyl | CC(=O)Nc1cnccc1Cc1ccccc1 | CC(=O)Nc1c[nH+]ccc1Cc1ccccc1 | 10.132 |
| aminomethyl | CC(=O)Nc1cnccc1CN | CC(=O)Nc1c[nH+]ccc1CN | 10.102 |
| carbamoyl | CC(=O)Nc1cnccc1C(N)=O | CC(=O)Nc1c[nH+]ccc1C(N)=O | 9.791 |
| methyl | CC(=O)Nc1cnccc1C | CC(=O)Nc1c[nH+]ccc1C | 10.043 |